Reaction enthalpies from bond strengths (computed, gas phase, 298.15 K, bond dissociation enthalpies in kJ/mol, machine-learned potential, ±3 kJ/mol):

O=C(O)N1CCC(C(F)(F)F)CC1 + OO -> ON1CCC(C(F)(F)F)CC1 + O=C(O)O: ΔH -115.1 kJ/mol
  broken: N-C in O=C(O)N1CCC(C(F)(F)F)CC1 408.2, O-O in OO 209.5
  formed: N-O in ON1CCC(C(F)(F)F)CC1 267.6, C-O in O=C(O)O 465.2